## Calculated conformers of N#CC(=O)/C=C/[C@@H](N)O (gas phase, atoms numbered as in the SMILES, hydrogens last, machine-learned potential, ±0.1 kcal/mol)

conformer: shape, energy above the lowest (kcal/mol)
1: C2-C3-C5-C6 2°; C5-C6-C7-N8 -126°; C6-C7-N8-H13 -170°; C6-C7-O9-H15 173°, 0.00
2: C2-C3-C5-C6 0°; C5-C6-C7-N8 -116°; C6-C7-N8-H13 42°; C6-C7-O9-H15 -164°, 0.01
3: C2-C3-C5-C6 1°; C5-C6-C7-N8 -134°; C6-C7-N8-H13 -180°; C6-C7-O9-H15 -68°, 0.37
4: C2-C3-C5-C6 0°; C5-C6-C7-N8 -127°; C6-C7-N8-H13 -40°; C6-C7-O9-H15 -84°, 0.86
5: C2-C3-C5-C6 0°; C5-C6-C7-N8 -7°; C6-C7-N8-H13 -63°; C6-C7-O9-H15 -68°, 1.48